**Computed bonds broken and formed (gas phase, 298.15 K, bond dissociation enthalpies in kJ/mol, ±2 kJ/mol)**

O=CCCOC(F)(F)F + [H][H] -> CCC=O + OC(F)(F)F
Broken: C-O in O=CCCOC(F)(F)F 411, H-H in [H][H] 435
Formed: C-H in CCC=O 425, O-H in OC(F)(F)F 500
ΔH = 846 - 925 = -79 kJ/mol

COC(=O)C(N)C(=O)NCN + O -> NCO + COC(=O)C(N)C(N)=O
Broken: C-N in COC(=O)C(N)C(=O)NCN 401, O-H in O 496
Formed: C-O in NCO 387, N-H in COC(=O)C(N)C(N)=O 481
ΔH = 897 - 868 = 29 kJ/mol